Geometry (computed, gas phase, Å, at the energy minimum)

C[C@@]1(C(F)(F)F)[C@H](/C=C\[C@@H]2CN2)CNCC[C@@H]1NN, C12H21F3N4:

40
C[C@@]1(C(F)(F)F)[C@H](/C=C\[C@@H]2CN2)CNCC[C@@H]1NN C12H21F3N4
N -2.94 -0.58 2.42
H 0.59 2.38 -0.63
C -1.93 -0.73 0.28
H -0.45 1.99 0.71
H -3.13 -0.24 -1.45
N 4.72 1.07 -0.30
H -1.51 0.65 1.72
C 0.44 0.29 -0.31
C 2.66 0.22 0.90
H -1.10 -0.17 -2.42
H 5.39 -0.88 -0.93
F -0.66 -3.26 -0.33
C 1.32 0.24 0.91
F 0.28 -2.29 1.33
H 5.18 -0.73 0.88
H -1.34 2.83 -1.54
C 3.55 0.18 -0.27
H -3.90 0.04 0.08
H -2.64 2.08 0.46
H 1.07 0.22 -1.19
C -0.82 -1.11 -1.96
F 1.29 -2.37 -0.56
H 0.09 -1.47 -2.44
H -2.37 -1.73 0.34
C 0.08 -2.20 0.02
N -1.74 -0.34 1.68
H -3.54 0.23 2.44
C -0.58 -0.89 -0.46
H 0.82 0.25 1.87
H 4.79 1.54 0.60
H -3.40 2.12 -1.12
H 3.17 0.24 1.86
H 3.08 0.06 -1.24
N -1.34 1.88 -1.20
H -1.61 -1.84 -2.13
C -2.95 0.15 -0.45
C 4.91 -0.37 -0.10
C -2.62 1.63 -0.54
H -2.66 -0.79 3.37
C -0.20 1.70 -0.32

Rotational constants (GHz): 0.539, 0.278, 0.236

C[C@@]1(C(F)(F)F)[C@@H](NO)CCC[C@]1(Cl)Br, C8H12BrClF3NO:

27
C[C@@]1(C(F)(F)F)[C@@H](NO)CCC[C@]1(Cl)Br C8H12BrClF3NO
F -1.18 -1.80 2.41
C 0.81 0.86 -1.23
C -0.43 0.76 1.44
O 1.95 -1.64 -2.03
C -0.48 -1.82 1.28
N 0.66 -1.56 -1.41
F -0.99 -2.81 0.53
C -0.50 -0.49 0.50
H 1.74 -1.60 -2.96
H -1.77 -1.14 -1.12
H -1.16 2.26 0.13
C 0.73 -0.45 -0.45
F 0.76 -2.22 1.60
H -2.66 -0.73 0.35
C 0.94 2.04 -0.28
H -0.14 2.86 1.42
Cl -1.92 0.96 2.41
C -1.82 -0.45 -0.28
H 1.67 0.80 -1.89
H 0.97 2.98 -0.83
H 1.63 -0.54 0.16
Br 1.06 0.62 2.72
H 0.61 -2.43 -0.90
H -0.08 0.97 -1.85
H 1.87 1.96 0.28
C -0.24 2.07 0.68
H -2.02 0.54 -0.67

Rotational constants (GHz): 0.537, 0.398, 0.346

C[C@@]1(C(F)(F)F)[C@H](NO)CCC[C@@]1(Cl)Br, C8H12BrClF3NO:

27
C[C@@]1(C(F)(F)F)[C@H](NO)CCC[C@@]1(Cl)Br C8H12BrClF3NO
H -1.11 2.01 -1.65
H -3.30 -1.27 -1.47
C -0.79 -0.47 -0.22
Cl 2.79 1.57 -0.39
O -2.88 -1.39 -0.61
C 1.93 -0.66 0.84
H -2.59 0.21 0.44
F 0.44 1.54 1.88
C 1.61 0.23 -0.36
Br 1.96 -0.83 -1.98
F -1.42 1.99 0.91
H -0.32 0.70 -2.52
H -0.68 -0.62 1.94
H -0.54 -1.12 -1.06
C 0.14 0.77 -0.41
C -0.51 -1.25 1.06
F 0.35 3.04 0.34
C -0.19 1.45 -1.74
H -1.22 -2.08 1.11
H 2.93 -1.06 0.69
N -2.20 -0.13 -0.43
C 0.92 -1.78 1.05
C -0.10 1.83 0.69
H 1.15 -2.29 1.98
H 1.02 -2.51 0.24
H 0.61 2.13 -2.03
H 1.97 -0.02 1.72

Rotational constants (GHz): 0.521, 0.408, 0.312

C[C@@]1(C(F)(F)F)[C@H](NO)CCC[C@]1(Cl)Br, C8H12BrClF3NO:

27
C[C@@]1(C(F)(F)F)[C@H](NO)CCC[C@]1(Cl)Br C8H12BrClF3NO
O -0.58 -3.15 -0.63
H 2.48 -0.71 -1.17
C 0.52 1.19 1.03
F 0.45 0.18 -2.55
C -0.95 1.57 1.23
C -1.64 -0.50 -0.03
C -1.88 0.36 1.20
H 2.36 -1.01 0.56
C 0.81 0.27 -0.21
H -1.22 2.27 0.45
F -0.43 1.86 -1.56
H 2.95 0.56 -0.02
H -1.02 2.09 2.18
H 0.13 -3.78 -0.55
H -1.72 -0.24 2.10
C 0.63 1.04 -1.54
Br 1.55 2.85 0.99
Cl 1.06 0.32 2.51
C -0.18 -0.92 -0.09
H -2.91 0.71 1.23
F 1.69 1.78 -1.85
H 0.07 -1.39 0.86
C 2.25 -0.25 -0.21
H -1.93 0.03 -0.94
H -0.36 -1.74 -1.95
H -2.25 -1.41 0.03
N 0.11 -1.97 -1.08

Rotational constants (GHz): 0.602, 0.372, 0.307

C[C@@]1(C(F)(F)F)CCC[C@H]2[C@@H]1OCN2CN, C10H17F3N2O:

33
C[C@@]1(C(F)(F)F)CCC[C@H]2[C@@H]1OCN2CN C10H17F3N2O
C 0.78 -1.75 -2.24
H -1.03 2.15 -0.55
C 0.08 -0.73 -0.06
H 0.35 1.20 -2.82
H -2.57 0.18 2.79
H -1.36 -0.43 -3.15
C -0.18 1.82 0.04
H 1.78 -0.81 2.53
H -1.89 -1.37 -1.75
H -0.51 -1.63 0.16
H -1.62 0.88 3.90
N -1.86 -0.00 3.48
H 1.87 0.47 -2.37
C -0.52 0.47 0.70
N 0.09 0.33 2.03
C 1.05 1.75 -0.86
F 2.06 -1.89 -1.93
C -0.68 -0.59 2.89
H -0.01 -0.90 3.69
C 0.12 -0.54 -1.57
C 0.89 0.74 -1.99
F 0.71 -1.65 -3.58
H 2.11 0.68 1.62
C -1.33 -0.49 -2.07
H -0.04 2.55 0.84
F 0.16 -2.89 -1.90
O 1.38 -0.88 0.50
C 1.42 -0.16 1.74
H -1.00 -1.49 2.35
H 1.93 1.50 -0.27
H -1.83 0.39 -1.67
H 1.24 2.74 -1.29
H -1.60 0.38 0.80

Rotational constants (GHz): 0.943, 0.370, 0.346

C[C@@]1(C(F)(F)F)CCC[C@H]2[C@H]1OCN2CN, C10H17F3N2O:

33
C[C@@]1(C(F)(F)F)CCC[C@H]2[C@H]1OCN2CN C10H17F3N2O
N -0.32 0.79 1.71
C 1.72 -0.45 -1.80
H -2.10 -0.97 0.53
H -1.69 -0.98 -2.14
H -1.25 0.94 -0.66
F 0.16 0.12 -4.16
H -1.05 -2.01 1.49
C 0.24 -0.08 -1.80
H 0.25 -2.65 -0.48
H 1.18 0.21 3.08
C -1.09 -1.37 0.61
C -0.68 -1.32 -1.91
C -0.02 0.80 -3.02
H -0.09 2.88 1.43
H 0.18 1.28 4.88
O 0.57 1.78 -0.19
C -0.11 -0.22 0.70
H 0.91 -0.63 0.77
C -0.72 -2.18 -0.64
H -1.44 -2.99 -0.79
H -0.35 -1.93 -2.75
F 0.79 1.86 -3.06
H 1.92 -1.22 -1.06
H 2.33 0.42 -1.56
H 2.01 -0.84 -2.77
C 0.09 0.39 3.04
C 0.44 1.95 1.22
H 1.44 2.00 1.66
H -1.20 1.59 4.05
H -0.42 -0.54 3.27
F -1.28 1.27 -3.05
N -0.20 1.48 3.96
C -0.20 0.64 -0.54

Rotational constants (GHz): 1.005, 0.351, 0.299